Calculated positions (Å) and forces (eV/Å, ±0.009), distorted molecules. Atoms in the order of the SMILES, hydrogens last

CC#C/C=C\C=N\c1ccc(C(F)(F)F)cc1:

Energy above the relaxed shape: 2.980 eV

C1: at (0.359, 5.026, -0.085); force (-0.756, 0.325, -1.585)
C2: at (1.344, 4.036, -0.606); force (-2.005, 1.823, 1.021)
C3: at (2.103, 3.198, -0.983); force (-0.020, -0.702, -0.143)
C4: at (2.935, 2.174, -1.442); force (3.729, 6.078, -1.081)
C5: at (2.771, 0.926, -1.375); force (2.387, -6.326, -0.908)
C6: at (1.700, 0.274, -0.785); force (-4.701, -0.463, 0.924)
N7: at (1.472, -1.003, -0.813); force (2.329, 1.510, -0.557)
C8: at (0.344, -1.470, -0.196); force (2.191, -5.473, -8.890)
C9: at (-0.260, -2.635, -0.878); force (-0.753, 1.383, 2.150)
C10: at (-1.380, -3.214, -0.362); force (2.421, 5.443, 4.140)
C11: at (-1.893, -2.653, 0.905); force (-1.371, -1.303, 0.547)
C12: at (-3.158, -3.264, 1.588); force (0.855, -1.381, -4.557)
F13: at (-4.214, -2.496, 1.342); force (-0.230, 0.879, 1.575)
F14: at (-2.983, -3.620, 2.834); force (-0.603, 0.405, 0.292)
F15: at (-3.527, -4.391, 0.839); force (0.764, 0.150, 1.270)
C16: at (-1.353, -1.599, 1.560); force (3.403, -0.404, -4.449)
C17: at (-0.146, -1.037, 0.833); force (-5.283, 5.061, 12.788)
H18: at (0.596, 6.045, -0.469); force (-0.125, -0.741, 0.079)
H19: at (0.415, 5.120, 0.985); force (-0.095, -0.294, 0.443)
H20: at (-0.730, 4.804, -0.415); force (1.934, 0.128, 0.615)
H21: at (3.950, 2.567, -1.827); force (-1.721, -0.713, 0.337)
H22: at (3.575, 0.227, -1.763); force (-0.987, 0.999, 0.435)
H23: at (0.826, 0.952, -0.415); force (1.560, -0.879, -0.312)
H24: at (0.171, -2.942, -1.765); force (0.803, -0.632, -1.598)
H25: at (-1.892, -3.919, -0.774); force (-2.750, -4.333, -2.533)
H26: at (-1.675, -1.228, 2.467); force (-0.572, 0.741, 1.587)
H27: at (0.311, -0.197, 1.486); force (-0.402, -1.282, -1.590)

C=CCOC(=O)/C=C\C1CC1:

Energy above the relaxed shape: 0.711 eV

C1: at (1.776, -2.687, 3.415); force (1.279, 0.758, 0.567)
C2: at (1.030, -1.790, 2.732); force (2.322, -0.500, 1.331)
C3: at (-0.100, -2.213, 1.958); force (-1.805, -1.611, -1.222)
O4: at (0.035, -2.024, 0.527); force (0.142, 1.565, 0.697)
C5: at (-0.169, -0.696, 0.186); force (-0.234, -2.556, -1.826)
O6: at (-0.488, 0.153, 0.950); force (-0.048, 0.986, 1.006)
C7: at (-0.050, -0.637, -1.284); force (-0.278, 3.739, 0.031)
C8: at (-0.205, 0.534, -1.982); force (-0.712, 0.442, 0.787)
C9: at (-0.706, 1.898, -1.495); force (0.864, -2.202, 1.775)
C10: at (-0.123, 3.102, -2.148); force (-0.046, -1.515, -2.022)
C11: at (-1.544, 2.732, -2.399); force (0.188, -1.904, -2.838)
H12: at (2.649, -2.338, 4.033); force (-1.030, -0.234, -0.720)
H13: at (1.693, -3.780, 3.413); force (-0.545, 0.548, -0.217)
H14: at (1.328, -0.742, 2.762); force (-0.333, -0.232, 0.020)
H15: at (-1.012, -1.714, 2.274); force (-0.088, 0.018, 0.024)
H16: at (-0.243, -3.307, 2.016); force (0.064, 0.527, 0.291)
H17: at (0.290, -1.465, -1.800); force (0.537, -1.585, -0.659)
H18: at (0.003, 0.537, -3.054); force (-0.066, -0.221, 0.165)
H19: at (-0.890, 1.962, -0.391); force (0.130, -0.082, -1.364)
H20: at (0.609, 2.963, -2.946); force (-0.361, -0.003, 0.250)
H21: at (0.014, 3.923, -1.575); force (0.633, 2.306, 1.746)
H22: at (-2.330, 3.251, -1.948); force (-0.902, 0.849, 0.438)
H23: at (-1.781, 2.258, -3.421); force (0.290, 0.906, 1.740)

CC(=O)N/C=C(\C1CC1)[N+](=O)[O-]:

Energy above the relaxed shape: 2.186 eV

C1: at (-0.774, -0.874, -3.322); force (-2.197, -2.491, -2.951)
C2: at (-0.182, -1.496, -2.165); force (1.336, -1.092, 1.021)
O3: at (0.305, -2.597, -2.259); force (0.187, -0.235, 0.888)
N4: at (-0.252, -0.731, -1.000); force (0.287, -1.275, 0.246)
C5: at (0.162, -1.099, 0.257); force (0.355, -0.062, -0.668)
C6: at (0.151, -0.402, 1.406); force (-0.288, 0.795, -3.950)
C7: at (-0.294, 0.968, 1.477); force (-3.410, -0.418, -0.076)
C8: at (0.090, 2.039, 0.458); force (3.653, -3.235, 1.578)
C9: at (0.635, 1.956, 1.914); force (-5.825, 5.608, 1.050)
N10: at (0.720, -1.005, 2.487); force (-2.887, 2.458, 5.790)
O11: at (0.399, -0.346, 3.610); force (1.607, -1.812, -2.624)
O12: at (1.168, -2.098, 2.476); force (1.621, -1.949, -0.133)
H13: at (-1.895, -1.297, -3.278); force (2.251, 1.153, -0.540)
H14: at (-0.775, 0.169, -3.327); force (-0.182, 1.692, -0.012)
H15: at (-0.246, -1.285, -4.286); force (-1.216, 0.790, 1.934)
H16: at (-0.612, 0.148, -1.196); force (-0.667, 1.870, 0.402)
H17: at (0.629, -2.038, 0.295); force (0.316, -1.299, -0.202)
H18: at (-1.411, 1.041, 1.776); force (2.094, 0.160, -0.096)
H19: at (-0.605, 2.681, 0.108); force (-1.947, 2.100, -0.678)
H20: at (0.949, 1.794, -0.162); force (-0.584, -0.017, -0.521)
H21: at (1.610, 1.769, 1.982); force (3.526, -0.674, 0.598)
H22: at (0.101, 2.802, 2.570); force (1.971, -2.064, -1.056)

N#CCC[C@](O)(C#N)CC(=O)O:

Energy above the relaxed shape: 0.602 eV

N1: at (0.723, 3.338, 0.226); force (4.515, -7.825, 0.893)
C2: at (1.357, 2.241, 0.351); force (-4.510, 7.844, -0.895)
C3: at (2.054, 0.966, 0.517); force (-0.023, -0.020, -0.009)
C4: at (1.189, -0.125, 1.150); force (-0.041, -0.025, 0.014)
C5: at (0.121, -0.759, 0.252); force (0.010, 0.019, -0.013)
O6: at (-0.375, -1.844, 0.995); force (0.013, -0.004, 0.019)
C7: at (0.775, -1.237, -0.995); force (-0.011, 0.008, 0.026)
N8: at (1.315, -1.561, -1.965); force (0.019, -0.011, -0.032)
C9: at (-0.996, 0.221, -0.121); force (-0.038, -0.002, -0.013)
C10: at (-2.118, -0.449, -0.871); force (0.029, 0.009, 0.019)
O11: at (-2.318, -1.641, -0.907); force (-0.008, -0.019, -0.006)
O12: at (-2.901, 0.437, -1.489); force (-0.006, 0.002, -0.007)
H13: at (2.435, 0.646, -0.454); force (0.006, -0.002, -0.023)
H14: at (2.917, 1.147, 1.155); force (0.029, 0.016, 0.023)
H15: at (0.683, 0.250, 2.038); force (0.003, 0.006, 0.004)
H16: at (1.838, -0.940, 1.463); force (0.015, -0.004, 0.000)
H17: at (-1.103, -2.221, 0.481); force (-0.015, -0.007, -0.005)
H18: at (-1.414, 0.638, 0.797); force (0.003, 0.001, 0.001)
H19: at (-0.629, 1.055, -0.715); force (0.008, 0.007, 0.005)
H20: at (-3.607, -0.063, -1.921); force (0.002, 0.005, 0.002)

C=C[C@H](S/C=C/O)C(=O)OC:

Energy above the relaxed shape: 5.065 eV

C1: at (-0.053, 1.033, 2.829); force (9.318, -3.300, -5.238)
C2: at (0.230, 0.514, 1.559); force (1.462, 0.207, 1.223)
C3: at (-0.845, 0.266, 0.521); force (-0.409, 1.820, 0.520)
S4: at (-1.088, -1.577, 0.271); force (-0.001, 1.070, -0.044)
C5: at (0.499, -2.067, -0.248); force (1.028, 0.158, 0.842)
C6: at (1.282, -2.842, 0.641); force (-11.022, 9.658, -6.467)
O7: at (2.226, -3.409, 0.315); force (13.449, -7.003, -3.547)
C8: at (-0.423, 1.009, -0.861); force (1.071, -4.588, 6.490)
O9: at (0.677, 0.913, -1.249); force (3.218, 0.206, -1.758)
O10: at (-1.382, 1.550, -1.388); force (-6.307, -0.040, 4.771)
C11: at (-1.279, 2.059, -2.532); force (-0.346, 4.531, -8.574)
H12: at (0.816, 1.062, 3.496); force (-0.554, 0.287, -0.105)
H13: at (-0.904, 1.217, 3.161); force (-7.527, 1.714, 2.633)
H14: at (1.368, 0.217, 1.225); force (-3.077, 0.882, 1.044)
H15: at (-1.806, 0.756, 0.985); force (1.423, -1.239, -1.288)
H16: at (0.859, -1.590, -1.210); force (-0.129, -1.117, 1.088)
H17: at (0.927, -2.965, 1.489); force (-3.235, -1.509, 8.035)
H18: at (2.624, -3.049, -0.488); force (-0.103, -0.412, -0.078)
H19: at (-0.440, 2.861, -2.529); force (-1.642, -0.946, -0.565)
H20: at (-2.358, 2.417, -3.009); force (2.781, -0.362, 1.759)
H21: at (-1.019, 1.270, -3.222); force (0.602, -0.013, -0.742)

CC[C@](N)(O)NC(C)=O:

Energy above the relaxed shape: 1.569 eV

C1: at (-0.827, -1.842, 1.078); force (-2.043, 1.085, -2.232)
C2: at (-0.790, -0.305, 1.426); force (-3.094, -2.710, -1.908)
C3: at (0.416, 0.287, 0.887); force (1.113, 3.442, -1.017)
N4: at (1.631, -0.223, 1.409); force (-1.331, -1.655, -1.161)
O5: at (0.350, 1.669, 1.195); force (1.717, 0.205, 1.608)
N6: at (0.488, 0.263, -0.588); force (6.202, -6.095, 0.960)
C7: at (-0.183, 0.980, -1.415); force (0.656, -2.347, -4.311)
C8: at (0.039, 0.641, -2.924); force (-1.107, 1.968, 0.336)
O9: at (-1.041, 1.697, -1.066); force (-3.617, 3.767, 1.142)
H10: at (-0.887, -2.040, -0.047); force (0.376, 0.651, 1.312)
H11: at (-1.764, -2.282, 1.396); force (-0.052, -0.091, 0.541)
H12: at (-0.015, -2.397, 1.431); force (1.206, -0.622, 0.780)
H13: at (-0.862, -0.204, 2.479); force (0.152, 0.375, 0.962)
H14: at (-1.733, 0.216, 0.950); force (1.957, -0.971, 0.894)
H15: at (2.400, 0.359, 1.279); force (1.143, 1.335, -0.416)
H16: at (1.543, -0.438, 2.360); force (-0.166, -0.334, 1.426)
H17: at (-0.355, 2.075, 0.728); force (-1.160, 0.363, -0.926)
H18: at (1.302, -0.486, -0.990); force (-3.238, 2.941, 1.525)
H19: at (0.620, -0.230, -3.082); force (0.324, -0.935, -0.144)
H20: at (0.581, 1.489, -3.373); force (-0.271, -0.264, 0.063)
H21: at (-0.981, 0.595, -3.409); force (1.233, -0.106, 0.567)

CC(=O)NC1=C[C@H](c2ccc(C(F)(F)F)cc2)C1:

Energy above the relaxed shape: 0.166 eV

C1: at (-3.941, 3.459, -1.779); force (0.039, 0.020, -0.003)
C2: at (-3.260, 2.486, -0.851); force (-0.007, -0.008, -0.025)
O3: at (-3.259, 2.615, 0.354); force (-0.003, 0.007, 0.032)
N4: at (-2.618, 1.437, -1.465); force (0.004, -0.013, -0.007)
C5: at (-1.931, 0.454, -0.773); force (-0.005, 0.001, -0.042)
C6: at (-1.684, 0.173, 0.516); force (0.008, 0.005, 0.017)
C7: at (-0.916, -1.093, 0.179); force (-0.020, -0.008, 0.009)
C8: at (0.533, -1.167, 0.565); force (-0.099, -0.123, 0.002)
C9: at (1.329, -0.019, 0.575); force (0.046, -0.038, 0.018)
C10: at (2.676, -0.094, 0.893); force (0.013, -0.034, 0.006)
C11: at (3.244, -1.326, 1.213); force (-0.032, 0.078, -0.015)
C12: at (4.705, -1.379, 1.539); force (0.023, -0.021, -0.035)
F13: at (5.459, -1.049, 0.478); force (-0.015, -0.006, 0.016)
F14: at (5.029, -0.520, 2.514); force (-0.007, 0.005, 0.013)
F15: at (5.097, -2.594, 1.933); force (-0.006, 0.008, 0.004)
C16: at (2.466, -2.474, 1.216); force (0.001, -0.150, 0.023)
C17: at (1.116, -2.388, 0.893); force (-1.476, -2.076, 0.002)
C18: at (-1.198, -0.736, -1.330); force (0.009, 0.023, 0.017)
H19: at (-4.934, 3.665, -1.394); force (-0.016, 0.009, 0.006)
H20: at (-4.015, 3.094, -2.801); force (-0.003, 0.000, -0.010)
H21: at (-3.379, 4.392, -1.777); force (-0.016, -0.021, 0.004)
H22: at (-2.643, 1.373, -2.467); force (0.000, 0.004, 0.013)
H23: at (-1.939, 0.653, 1.445); force (0.003, -0.005, -0.004)
H24: at (-1.422, -2.014, 0.477); force (0.023, 0.020, -0.004)
H25: at (0.882, 0.938, 0.341); force (-0.014, 0.019, -0.008)
H26: at (3.286, 0.797, 0.901); force (0.005, 0.019, 0.000)
H27: at (2.907, -3.426, 1.472); force (-0.001, 0.012, -0.005)
H28: at (0.446, -3.372, 0.901); force (1.560, 2.289, -0.019)
H29: at (-1.804, -1.465, -1.868); force (0.000, -0.005, -0.007)
H30: at (-0.295, -0.508, -1.898); force (-0.012, -0.010, 0.002)